**Computed vibrations (isolated molecules, harmonic)**

C/C(=N/O)C(N)=O, C3H6N2O2:

Frequencies (harmonic, cm-1): 21, 183, 296, 304, 307, 330, 354, 404, 442, 544, 628, 645, 723, 783, 952, 1042, 1060, 1126, 1217, 1380, 1408, 1432, 1479, 1483, 1615, 1685, 1746, 3062, 3133, 3165, 3596, 3744, 3855
Zero-point energy: 63.1 kcal/mol
Entropy at 298.15 K (vibrations below 60 cm^-1 counted as 60): 354.4 J/(mol K)
Rotational constants (GHz): 3.561, 2.713, 1.554

O[C@@H](CC1CC1)c1ccc(C(F)(F)F)cc1, C12H13F3O:

Frequencies (harmonic, cm-1): 4, 34, 38, 58, 103, 131, 141, 188, 228, 263, 277, 321, 343, 382, 404, 409, 426, 470, 517, 546, 584, 616, 638, 652, 749, 765, 784, 809, 826, 842, 860, 862, 921, 942, 979, 997, 1012, 1036, 1048, 1050, 1076, 1082, 1090, 1127, 1137, 1151, 1176, 1200, 1204, 1206, 1222, 1233, 1244, 1278, 1323, 1334, 1339, 1360, 1390, 1407, 1432, 1452, 1474, 1489, 1520, 1557, 1631, 1668, 3008, 3035, 3084, 3140, 3148, 3163, 3179, 3190, 3205, 3218, 3227, 3242, 3834
Zero-point energy: 144.0 kcal/mol
Entropy at 298.15 K (vibrations below 60 cm^-1 counted as 60): 513.1 J/(mol K)
Rotational constants (GHz): 1.030, 0.242, 0.220

CC(=O)N[C@@H]1CCC[C@H]1OC(C)=O, C9H15NO3:

Frequencies (harmonic, cm-1): 25, 44, 50, 63, 93, 103, 108, 138, 155, 241, 246, 312, 364, 401, 437, 531, 539, 556, 599, 614, 649, 657, 685, 802, 865, 924, 929, 942, 972, 983, 1009, 1012, 1045, 1061, 1074, 1079, 1124, 1142, 1152, 1213, 1230, 1251, 1275, 1298, 1315, 1317, 1337, 1345, 1349, 1389, 1404, 1415, 1423, 1480, 1481, 1488, 1493, 1494, 1502, 1519, 1549, 1739, 1779, 3035, 3050, 3054, 3057, 3068, 3070, 3088, 3112, 3120, 3137, 3139, 3144, 3154, 3184, 3592
Zero-point energy: 149.8 kcal/mol
Entropy at 298.15 K (vibrations below 60 cm^-1 counted as 60): 502.3 J/(mol K)
Rotational constants (GHz): 0.913, 0.644, 0.416

CC(C)C[C@@H](C)CCN, C8H19N:

Frequencies (harmonic, cm-1): 48, 62, 115, 142, 168, 216, 238, 247, 259, 290, 313, 332, 394, 414, 444, 463, 552, 776, 824, 841, 856, 903, 924, 934, 960, 976, 991, 1014, 1054, 1101, 1118, 1128, 1169, 1197, 1205, 1210, 1249, 1293, 1314, 1340, 1363, 1364, 1378, 1400, 1406, 1408, 1415, 1422, 1432, 1478, 1482, 1496, 1500, 1503, 1506, 1511, 1519, 1528, 1660, 2992, 2994, 3014, 3021, 3023, 3025, 3026, 3031, 3046, 3072, 3085, 3094, 3098, 3100, 3106, 3107, 3111, 3505, 3589
Zero-point energy: 165.7 kcal/mol
Entropy at 298.15 K (vibrations below 60 cm^-1 counted as 60): 440.2 J/(mol K)
Rotational constants (GHz): 2.490, 0.811, 0.715

O=C(N[C@@H]1CCCCS1)c1ccc[nH]1, C10H14N2OS:

Frequencies (harmonic, cm-1): 32, 44, 67, 89, 129, 181, 184, 214, 296, 318, 334, 378, 395, 470, 480, 506, 575, 587, 625, 658, 680, 696, 744, 767, 816, 822, 850, 864, 884, 899, 909, 930, 968, 989, 1040, 1060, 1070, 1089, 1102, 1112, 1133, 1150, 1197, 1233, 1254, 1277, 1291, 1294, 1332, 1338, 1349, 1379, 1392, 1405, 1449, 1470, 1478, 1483, 1487, 1493, 1501, 1556, 1601, 1729, 3013, 3031, 3033, 3038, 3041, 3079, 3085, 3106, 3130, 3240, 3260, 3278, 3634, 3652
Zero-point energy: 146.9 kcal/mol
Entropy at 298.15 K (vibrations below 60 cm^-1 counted as 60): 476.6 J/(mol K)
Rotational constants (GHz): 1.853, 0.279, 0.270

NS(=O)(=O)c1ncc2ccccc2n1, C8H7N3O2S:

Frequencies (harmonic, cm-1): 21, 68, 137, 167, 186, 261, 266, 292, 355, 408, 420, 450, 475, 521, 523, 548, 559, 613, 655, 707, 718, 773, 797, 813, 879, 886, 896, 959, 970, 992, 1011, 1033, 1105, 1132, 1158, 1189, 1221, 1252, 1287, 1317, 1366, 1410, 1424, 1433, 1486, 1531, 1602, 1605, 1622, 1666, 3159, 3185, 3195, 3208, 3216, 3536, 3646
Zero-point energy: 94.8 kcal/mol
Entropy at 298.15 K (vibrations below 60 cm^-1 counted as 60): 438.4 J/(mol K)
Rotational constants (GHz): 1.756, 0.373, 0.328